**Effects of one substituent, calculated (isolated molecules, 298.15 K, ±0.5 kcal/mol)**

Bond dissociation enthalpy

substituent,molecule,product,bond dissociation enthalpy (kcal/mol)
chloro,COP(=O)(CC(=O)OCCl)OC,COP(=O)(CC([O])=O)OC + [CH2]Cl,87.2
dimethylamino,COP(=O)(CC(=O)OCN(C)C)OC,COP(=O)(CC([O])=O)OC + [CH2]N(C)C,87.7
trifluoromethyl,COP(=O)(CC(=O)OCC(F)(F)F)OC,COP(=O)(CC([O])=O)OC + [CH2]C(F)(F)F,88.4
nitro,COP(=O)(CC(=O)OC[N+](=O)[O-])OC,COP(=O)(CC([O])=O)OC + [CH2][N+](=O)[O-],88.5
H,COC(=O)CP(=O)(OC)OC,[CH3] + COP(=O)(CC([O])=O)OC,89.0
isopropyl,COP(=O)(CC(=O)OCC(C)C)OC,COP(=O)(CC([O])=O)OC + [CH2]C(C)C,91.8
ethyl,CCCOC(=O)CP(=O)(OC)OC,[CH2]CC + COP(=O)(CC([O])=O)OC,92.2
methoxy,COCOC(=O)CP(=O)(OC)OC,[CH2]OC + COP(=O)(CC([O])=O)OC,92.3

substituent,molecule,product,bond dissociation enthalpy (kcal/mol)
formyl,CCN(C=O)CC=O,CC[N]CC=O + [CH]=O,93.4
H,CCN(C)C=O,CC[N]C + [CH]=O,93.5
cyclobutyl,CCN(C=O)CC1CCC1,CC[N]CC1CCC1 + [CH]=O,93.5
4-pyridyl,CCN(C=O)Cc1ccncc1,CC[N]Cc1ccncc1 + [CH]=O,93.7
trifluoromethoxy,CCN(C=O)COC(F)(F)F,CC[N]COC(F)(F)F + [CH]=O,94.6
methoxycarbonyl,CCN(C=O)CC(=O)OC,CC[N]CC(=O)OC + [CH]=O,95.4

Proton affinity

substituent,molecule,product,proton affinity (kcal/mol)
mercapto,COCCSC(=O)CS,COCCSC(=[OH+])CS,212.2
ethynyl,C#CCC(=O)SCCOC,C#CCC(=[OH+])SCCOC,212.2
formyl,COCCSC(=O)CC=O,COCCSC(=[OH+])CC=O,212.7
fluoromethyl,COCCSC(=O)CCF,COCCSC(=[OH+])CCF,213.6
H,COCCSC(C)=O,COCCSC(C)=[OH+],214.2
methylthio,COCCSC(=O)CSC,COCCSC(=[OH+])CSC,214.3
propargyl,C#CCCC(=O)SCCOC,C#CCCC(=[OH+])SCCOC,215.1